## Conformers, calculated (isolated molecules, atoms numbered as in the SMILES, hydrogens last, ±0.1 kcal/mol)

### C[C@@H](O[C@@H]1CCCNC1)OC(F)(F)F

conformer: shape, relative energy (kcal/mol)
1: C1-C2-O3-C4 -168°; C2-O3-C4-C5 -155°; C1-C2-O10-C11 105°; C2-O10-C11-F12 -177°; O3 on C4 axial, 0.00
2: C1-C2-O3-C4 -173°; C2-O3-C4-C5 -165°; C1-C2-O10-C11 110°; C2-O10-C11-F12 -59°; O3 on C4 equatorial, 0.18
3: C1-C2-O3-C4 -172°; C2-O3-C4-C5 -106°; C1-C2-O10-C11 105°; C2-O10-C11-F12 -178°; O3 on C4 axial, 0.31
4: C1-C2-O3-C4 -174°; C2-O3-C4-C5 -110°; C1-C2-O10-C11 104°; C2-O10-C11-F12 -57°; O3 on C4 axial, 1.75
5: C1-C2-O3-C4 -149°; C2-O3-C4-C5 -71°; C1-C2-O10-C11 -45°; C2-O10-C11-F12 -164°; O3 on C4 axial, 1.93

### C[C@@H](O[C@H]1CCCNC1)OC(F)(F)F

1: C1-C2-O3-C4 -171°; C2-O3-C4-C5 77°; C1-C2-O10-C11 109°; C2-O10-C11-F12 61°; O3 on C4 equatorial, 0.00
2: C1-C2-O3-C4 59°; C2-O3-C4-C5 128°; C1-C2-O10-C11 149°; C2-O10-C11-F12 59°; O3 on C4 equatorial, 1.49
3: C1-C2-O3-C4 -141°; C2-O3-C4-C5 85°; C1-C2-O10-C11 166°; C2-O10-C11-F12 -169°; O3 on C4 equatorial, 1.88
4: C1-C2-O3-C4 -163°; C2-O3-C4-C5 82°; C1-C2-O10-C11 -77°; C2-O10-C11-F12 165°; O3 on C4 equatorial, 2.44
5: C1-C2-O3-C4 -166°; C2-O3-C4-C5 -79°; C1-C2-O10-C11 101°; C2-O10-C11-F12 62°; O3 on C4 equatorial, 3.62

### C[C@@H](O[C@H]1CCCO[C@@H]2CCCC[C@@H]12)S(N)(=O)=O

1: C1-C2-O3-C4 -146°; C2-O3-C4-C5 77°; C1-C2-S15-N16 -63°; C2-S15-N16-H40 -103°; O8 on C9 equatorial; C4 on C14 equatorial, 0.00
2: C1-C2-O3-C4 -133°; C2-O3-C4-C5 74°; C1-C2-S15-N16 179°; C2-S15-N16-H40 -123°; O8 on C9 equatorial; C4 on C14 equatorial, 1.32
3: C1-C2-O3-C4 -146°; C2-O3-C4-C5 79°; C1-C2-S15-N16 -65°; C2-S15-N16-H40 -59°; O8 on C9 equatorial; C4 on C14 equatorial, 1.97
4: C1-C2-O3-C4 -79°; C2-O3-C4-C5 118°; C1-C2-S15-N16 -65°; C2-S15-N16-H40 -103°; O8 on C9 equatorial; C4 on C14 equatorial, 2.90
5: C1-C2-O3-C4 -72°; C2-O3-C4-C5 115°; C1-C2-S15-N16 178°; C2-S15-N16-H40 -126°; O8 on C9 equatorial; C4 on C14 equatorial, 3.22

### C[C@@H](O[C@@H]1CCCS1)S(C)(=O)=O

1: C1-C2-O3-C4 -147°; C2-O3-C4-C5 179°; C1-C2-S9-C10 -62°, 0.00
2: C1-C2-O3-C4 -147°; C2-O3-C4-C5 -175°; C1-C2-S9-C10 -61°, 1.76
3: C1-C2-O3-C4 -150°; C2-O3-C4-C5 179°; C1-C2-S9-C10 72°, 2.40
4: C1-C2-O3-C4 -126°; C2-O3-C4-C5 178°; C1-C2-S9-C10 -174°, 2.67
5: C1-C2-O3-C4 -176°; C2-O3-C4-C5 172°; C1-C2-S9-C10 147°, 3.38

### C[C@@H](O[C@@H]1CCN(/C=N/OC(C)(C)C)C1)C(N)=O

1: C1-C2-O3-C4 -98°; C2-O3-C4-C5 -75°; C6-N7-C8-N9 15°; C8-N9-O10-C11 -177°; N9-O10-C11-C12 61°, 0.00
2: C1-C2-O3-C4 -156°; C2-O3-C4-C5 -168°; C6-N7-C8-N9 -159°; C8-N9-O10-C11 177°; N9-O10-C11-C12 -62°, 0.72
3: C1-C2-O3-C4 39°; C2-O3-C4-C5 174°; C6-N7-C8-N9 13°; C8-N9-O10-C11 -168°; N9-O10-C11-C12 -61°, 1.65
4: C1-C2-O3-C4 -84°; C2-O3-C4-C5 -78°; C6-N7-C8-N9 9°; C8-N9-O10-C11 -178°; N9-O10-C11-C12 179°, 2.62
5: C1-C2-O3-C4 -85°; C2-O3-C4-C5 -76°; C6-N7-C8-N9 -160°; C8-N9-O10-C11 -179°; N9-O10-C11-C12 180°, 2.73

### C[C@@H](O[C@H]1CCN(/C=N\OC(C)(C)C)C1)C(N)=O

1: C1-C2-O3-C4 -146°; C2-O3-C4-C5 178°; C6-N7-C8-N9 177°; C8-N9-O10-C11 -179°; N9-O10-C11-C12 63°, 0.00
2: C1-C2-O3-C4 -139°; C2-O3-C4-C5 -178°; C6-N7-C8-N9 -23°; C8-N9-O10-C11 -178°; N9-O10-C11-C12 -61°, 1.03
3: C1-C2-O3-C4 -161°; C2-O3-C4-C5 75°; C6-N7-C8-N9 180°; C8-N9-O10-C11 -176°; N9-O10-C11-C12 -179°, 2.98
4: C1-C2-O3-C4 -69°; C2-O3-C4-C5 105°; C6-N7-C8-N9 8°; C8-N9-O10-C11 -179°; N9-O10-C11-C12 62°, 3.91